# Bond lengths and angles (calculated, gas phase, atoms numbered as in the SMILES, hydrogens last)

## O=C(c1nnno1)N(C(F)F)[C@]1(Cl)CSC[C@H]1C(F)F

bond: length (Å)
- O1=C2: 1.204
- C2-C3: 1.504
- C3:N4: 1.296
- N4:N5: 1.379
- N5:N6: 1.250
- N6:O7: 1.412
- C2-N8: 1.385
- N8-C9: 1.433
- C9-F10: 1.352
- C9-F11: 1.348
- N8-C12: 1.472
- C12-Cl13: 1.803
- C12-C14: 1.530
- C14-S15: 1.799
- S15-C16: 1.825
- C16-C17: 1.540
- C17-C18: 1.520
- C18-F19: 1.358
- C18-F20: 1.359
- O7:C3: 1.322
- C17-C12: 1.550

angle: value (degrees)
- O1-C2-C3: 117.6
- O1-C2-N8: 125.0
- C3-C2-N8: 117.2
- C2-C3-N4: 129.6
- C2-C3-O7: 116.9
- N4-C3-O7: 113.3
- C3-N4-N5: 103.8
- N4-N5-N6: 111.6
- N5-N6-O7: 107.6
- N6-O7-C3: 103.7
- C2-N8-C9: 118.4
- C2-N8-C12: 118.3
- C9-N8-C12: 121.0
- N8-C9-F10: 110.2

## O=C(c1nnno1)N(C(F)F)[C@]1(Cl)CSC[C@@H]1C(F)F

bond: length (Å)
- O1=C2: 1.203
- C2-C3: 1.502
- C3:N4: 1.296
- N4:N5: 1.379
- N5:N6: 1.250
- N6:O7: 1.412
- C2-N8: 1.385
- N8-C9: 1.434
- C9-F10: 1.350
- C9-F11: 1.348
- N8-C12: 1.465
- C12-Cl13: 1.806
- C12-C14: 1.534
- C14-S15: 1.815
- S15-C16: 1.820
- C16-C17: 1.524
- C17-C18: 1.523
- C18-F19: 1.361
- C18-F20: 1.356
- O7:C3: 1.322
- C17-C12: 1.548

angle: value (degrees)
- O1-C2-C3: 117.9
- O1-C2-N8: 124.5
- C3-C2-N8: 117.5
- C2-C3-N4: 129.6
- C2-C3-O7: 116.9
- N4-C3-O7: 113.3
- C3-N4-N5: 103.8
- N4-N5-N6: 111.7
- N5-N6-O7: 107.6
- N6-O7-C3: 103.7
- C2-N8-C9: 119.7
- C2-N8-C12: 117.6
- C9-N8-C12: 120.3
- N8-C9-F10: 110.2

## O=C(c1nnno1)N(/C=C\c1ccccc1)c1ccccc1

bond: length (Å)
- O1=C2: 1.211
- C2-C3: 1.501
- C3:N4: 1.296
- N4:N5: 1.379
- N5:N6: 1.250
- N6:O7: 1.413
- C2-N8: 1.368
- N8-C9: 1.421
- C9=C10: 1.337
- C10-C11: 1.470
- C11:C12: 1.398
- C12:C13: 1.389
- C13:C14: 1.390
- C14:C15: 1.392
- C15:C16: 1.388
- N8-C17: 1.429
- C17:C18: 1.391
- C18:C19: 1.391
- C19:C20: 1.388
- C20:C21: 1.393
- C21:C22: 1.387
- O7:C3: 1.322
- C16:C11: 1.400
- C22:C17: 1.394

angle: value (degrees)
- O1-C2-C3: 118.1
- O1-C2-N8: 125.2
- C3-C2-N8: 116.6
- C2-C3-N4: 128.7
- C2-C3-O7: 117.5
- N4-C3-O7: 113.5
- C3-N4-N5: 103.5
- N4-N5-N6: 111.9
- N5-N6-O7: 107.4
- N6-O7-C3: 103.7
- C2-N8-C9: 123.4
- C2-N8-C17: 119.5
- C9-N8-C17: 116.7
- N8-C9-C10: 125.2

## O=C(c1nnno1)N1CCCS[C@H]2[C@H](CC[C@H]3CCCC[C@H]32)C1

bond: length (Å)
- O1=C2: 1.220
- C2-C3: 1.504
- C3:N4: 1.296
- N4:N5: 1.383
- N5:N6: 1.244
- N6:O7: 1.429
- C2-N8: 1.343
- N8-C9: 1.464
- C9-C10: 1.528
- C10-C11: 1.525
- C11-S12: 1.815
- S12-C13: 1.827
- C13-C14: 1.537
- C14-C15: 1.535
- C15-C16: 1.522
- C16-C17: 1.527
- C17-C18: 1.529
- C18-C19: 1.525
- C19-C20: 1.524
- C20-C21: 1.526
- C21-C22: 1.533
- C14-C23: 1.538
- O7:C3: 1.321
- C23-N8: 1.467
- C22-C13: 1.542
- C22-C17: 1.538

angle: value (degrees)
- O1-C2-C3: 117.7
- O1-C2-N8: 125.3
- C3-C2-N8: 117.0
- C2-C3-N4: 127.8
- C2-C3-O7: 118.3
- N4-C3-O7: 113.6
- C3-N4-N5: 103.6
- N4-N5-N6: 112.2
- N5-N6-O7: 107.1
- N6-O7-C3: 103.5
- C2-N8-C9: 124.0
- C2-N8-C23: 115.8
- C9-N8-C23: 120.2
- N8-C9-C10: 115.5

## O=C(c1nnno1)N1CCCS[C@H]2[C@H](CC[C@H]3CCCC[C@@H]32)C1

bond: length (Å)
- O1=C2: 1.220
- C2-C3: 1.505
- C3:N4: 1.296
- N4:N5: 1.384
- N5:N6: 1.244
- N6:O7: 1.430
- C2-N8: 1.343
- N8-C9: 1.463
- C9-C10: 1.527
- C10-C11: 1.524
- C11-S12: 1.815
- S12-C13: 1.833
- C13-C14: 1.536
- C14-C15: 1.531
- C15-C16: 1.520
- C16-C17: 1.521
- C17-C18: 1.525
- C18-C19: 1.523
- C19-C20: 1.523
- C20-C21: 1.525
- C21-C22: 1.530
- C14-C23: 1.538
- O7:C3: 1.321
- C23-N8: 1.466
- C22-C13: 1.538
- C22-C17: 1.535

angle: value (degrees)
- O1-C2-C3: 117.8
- O1-C2-N8: 125.4
- C3-C2-N8: 116.8
- C2-C3-N4: 127.7
- C2-C3-O7: 118.4
- N4-C3-O7: 113.7
- C3-N4-N5: 103.5
- N4-N5-N6: 112.3
- N5-N6-O7: 107.1
- N6-O7-C3: 103.5
- C2-N8-C9: 123.7
- C2-N8-C23: 115.7
- C9-N8-C23: 120.5
- N8-C9-C10: 115.0

## O=C(c1nnno1)N1CCCS[C@H]2[C@H](CC[C@@H]3CCCC[C@H]32)C1

bond: length (Å)
- O1=C2: 1.219
- C2-C3: 1.504
- C3:N4: 1.297
- N4:N5: 1.382
- N5:N6: 1.246
- N6:O7: 1.426
- C2-N8: 1.345
- N8-C9: 1.459
- C9-C10: 1.525
- C10-C11: 1.528
- C11-S12: 1.815
- S12-C13: 1.826
- C13-C14: 1.533
- C14-C15: 1.527
- C15-C16: 1.526
- C16-C17: 1.523
- C17-C18: 1.522
- C18-C19: 1.542
- C19-C20: 1.532
- C20-C21: 1.524
- C21-C22: 1.543
- C14-C23: 1.527
- O7:C3: 1.320
- C23-N8: 1.463
- C22-C13: 1.533
- C22-C17: 1.533

angle: value (degrees)
- O1-C2-C3: 117.2
- O1-C2-N8: 125.4
- C3-C2-N8: 117.2
- C2-C3-N4: 127.0
- C2-C3-O7: 119.0
- N4-C3-O7: 113.5
- C3-N4-N5: 103.6
- N4-N5-N6: 112.1
- N5-N6-O7: 107.2
- N6-O7-C3: 103.6
- C2-N8-C9: 123.6
- C2-N8-C23: 116.9
- C9-N8-C23: 118.4
- N8-C9-C10: 114.3